Computed conformers (isolated molecules, atoms numbered as in the SMILES, hydrogens last, machine-learned potential, ±0.1 kcal/mol)

O=C(Nc1n[nH]c2nnc(CC(F)(F)F)nc12)c1nnn[nH]1

{"conformer": "1", "shape": "O1-C2-N3-C4 0°; C2-N3-C4-N5 135°; N9-C10-C11-C12 94°; C10-C11-C12-F13 -59°; O1-C2-C18-N19 -178°", "relative_energy_kcal_per_mol": 0.00}
{"conformer": "2", "shape": "O1-C2-N3-C4 -1°; C2-N3-C4-N5 -136°; N9-C10-C11-C12 93°; C10-C11-C12-F13 -60°; O1-C2-C18-N19 177°", "relative_energy_kcal_per_mol": 0.29}
{"conformer": "3", "shape": "O1-C2-N3-C4 -1°; C2-N3-C4-N5 1°; N9-C10-C11-C12 94°; C10-C11-C12-F13 -180°; O1-C2-C18-N19 180°", "relative_energy_kcal_per_mol": 0.61}

O=C(Nc1n[nH]cc1/C=C/c1ccccn1)[C@@H]1CCCOC1

{"conformer": "1", "shape": "O1-C2-N3-C4 8°; C2-N3-C4-N5 134°; C7-C8-C9-C10 21°; C9-C10-C11-C12 8°; O1-C2-C17-C18 -77°; C2 on C17 axial; hydrogen bond N3-H···O21 1.98 Å", "relative_energy_kcal_per_mol": 0.00}
{"conformer": "2", "shape": "O1-C2-N3-C4 -164°; C2-N3-C4-N5 -85°; C7-C8-C9-C10 170°; C9-C10-C11-C12 177°; O1-C2-C17-C18 90°; C2 on C17 equatorial", "relative_energy_kcal_per_mol": 1.71}
{"conformer": "3", "shape": "O1-C2-N3-C4 9°; C2-N3-C4-N5 136°; C7-C8-C9-C10 21°; C9-C10-C11-C12 6°; O1-C2-C17-C18 52°; C2 on C17 equatorial", "relative_energy_kcal_per_mol": 1.72}
{"conformer": "4", "shape": "O1-C2-N3-C4 -179°; C2-N3-C4-N5 44°; C7-C8-C9-C10 14°; C9-C10-C11-C12 -180°; O1-C2-C17-C18 14°; C2 on C17 equatorial", "relative_energy_kcal_per_mol": 2.97}
{"conformer": "5", "shape": "O1-C2-N3-C4 171°; C2-N3-C4-N5 -13°; C7-C8-C9-C10 156°; C9-C10-C11-C12 -15°; O1-C2-C17-C18 108°; C2 on C17 equatorial", "relative_energy_kcal_per_mol": 4.22}

O=C(Nc1n[nH]cc1/C=C\c1ccccn1)[C@@H]1CCCOC1

{"conformer": "1", "shape": "O1-C2-N3-C4 -4°; C2-N3-C4-N5 -121°; C7-C8-C9-C10 51°; C9-C10-C11-C12 44°; O1-C2-C17-C18 -86°; C2 on C17 axial; hydrogen bond N3-H···O21 2.02 Å", "relative_energy_kcal_per_mol": 0.00}
{"conformer": "2", "shape": "O1-C2-N3-C4 -176°; C2-N3-C4-N5 -22°; C7-C8-C9-C10 139°; C9-C10-C11-C12 -44°; O1-C2-C17-C18 101°; C2 on C17 equatorial", "relative_energy_kcal_per_mol": 0.99}
{"conformer": "3", "shape": "O1-C2-N3-C4 -7°; C2-N3-C4-N5 -119°; C7-C8-C9-C10 50°; C9-C10-C11-C12 44°; O1-C2-C17-C18 63°; C2 on C17 equatorial", "relative_energy_kcal_per_mol": 1.18}
{"conformer": "4", "shape": "O1-C2-N3-C4 -160°; C2-N3-C4-N5 18°; C7-C8-C9-C10 141°; C9-C10-C11-C12 -162°; O1-C2-C17-C18 0°; C2 on C17 axial; hydrogen bond N3-H···N16 1.82 Å", "relative_energy_kcal_per_mol": 1.70}
{"conformer": "5", "shape": "O1-C2-N3-C4 4°; C2-N3-C4-N5 43°; C7-C8-C9-C10 147°; C9-C10-C11-C12 -166°; O1-C2-C17-C18 27°; C2 on C17 equatorial; hydrogen bond N3-H···N16 1.82 Å", "relative_energy_kcal_per_mol": 1.94}

O=C(Nc1n[nH]cc1SC[C@@H]1S[C@@H](B(O)O)C[C@H]1F)n1cnnn1

{"conformer": "1", "shape": "O1-C2-N3-C4 2°; C2-N3-C4-N5 118°; C7-C8-S9-C10 96°; C8-S9-C10-C11 -61°; S9-C10-C11-S12 -60°", "relative_energy_kcal_per_mol": 0.00}
{"conformer": "2", "shape": "O1-C2-N3-C4 2°; C2-N3-C4-N5 -19°; C7-C8-S9-C10 108°; C8-S9-C10-C11 -86°; S9-C10-C11-S12 -174°", "relative_energy_kcal_per_mol": 0.55}
{"conformer": "3", "shape": "O1-C2-N3-C4 -1°; C2-N3-C4-N5 119°; C7-C8-S9-C10 93°; C8-S9-C10-C11 -59°; S9-C10-C11-S12 -57°", "relative_energy_kcal_per_mol": 1.75}
{"conformer": "4", "shape": "O1-C2-N3-C4 -2°; C2-N3-C4-N5 8°; C7-C8-S9-C10 -98°; C8-S9-C10-C11 62°; S9-C10-C11-S12 177°", "relative_energy_kcal_per_mol": 2.77}
{"conformer": "5", "shape": "O1-C2-N3-C4 -5°; C2-N3-C4-N5 125°; C7-C8-S9-C10 66°; C8-S9-C10-C11 92°; S9-C10-C11-S12 54°", "relative_energy_kcal_per_mol": 3.62}

O=C(Nc1n[nH]nc1C[C@@H](O)F)c1cc([N+](=O)[O-])cc(O)c1O

{"conformer": "1", "shape": "O1-C2-N3-C4 1°; C2-N3-C4-N5 40°; N7-C8-C9-C10 108°; C8-C9-C10-O11 67°; C9-C10-O11-H29 -178°; hydrogen bond N3-H···O11 1.99 Å; hydrogen bond O23-H···O1 1.65 Å", "relative_energy_kcal_per_mol": 0.00}
{"conformer": "2", "shape": "O1-C2-N3-C4 5°; C2-N3-C4-N5 131°; N7-C8-C9-C10 43°; C8-C9-C10-O11 -61°; C9-C10-O11-H29 46°; hydrogen bond O11-H···N7 2.01 Å; hydrogen bond O23-H···O1 1.66 Å", "relative_energy_kcal_per_mol": 0.22}
{"conformer": "3", "shape": "O1-C2-N3-C4 2°; C2-N3-C4-N5 -38°; N7-C8-C9-C10 -114°; C8-C9-C10-O11 -66°; C9-C10-O11-H29 -172°; hydrogen bond N3-H···O11 1.95 Å; hydrogen bond O23-H···O1 1.65 Å", "relative_energy_kcal_per_mol": 0.40}
{"conformer": "4", "shape": "O1-C2-N3-C4 3°; C2-N3-C4-N5 -143°; N7-C8-C9-C10 -107°; C8-C9-C10-O11 -179°; C9-C10-O11-H29 49°; hydrogen bond O23-H···O1 1.66 Å", "relative_energy_kcal_per_mol": 1.37}
{"conformer": "5", "shape": "O1-C2-N3-C4 159°; C2-N3-C4-N5 130°; N7-C8-C9-C10 46°; C8-C9-C10-O11 -62°; C9-C10-O11-H29 46°; hydrogen bond O11-H···N7 2.03 Å; hydrogen bond O23-H···O1 1.70 Å", "relative_energy_kcal_per_mol": 3.09}

O=C(Nc1nc(B(O)O)c[nH]1)N1CC[C@@H]2[C@H](CCC[C@@H]2CO)C1

{"conformer": "1", "shape": "O1-C2-N3-C4 -3°; C2-N3-C4-N5 -179°; N5-C6-B7-O8 -180°; C6-B7-O8-H25 -180°; C6-B7-O9-H26 0°; C14 on C15 equatorial; C23 on C16 equatorial; C21 on C20 axial; hydrogen bond N11-H···O1 2.00 Å", "relative_energy_kcal_per_mol": 0.00}
{"conformer": "2", "shape": "O1-C2-N3-C4 4°; C2-N3-C4-N5 177°; N5-C6-B7-O8 180°; C6-B7-O8-H25 180°; C6-B7-O9-H26 0°; C14 on C15 equatorial; C23 on C16 equatorial; C21 on C20 axial; hydrogen bond N11-H···O1 2.00 Å", "relative_energy_kcal_per_mol": 0.40}
{"conformer": "3", "shape": "O1-C2-N3-C4 2°; C2-N3-C4-N5 -178°; N5-C6-B7-O8 11°; C6-B7-O8-H25 -179°; C6-B7-O9-H26 5°; C14 on C15 equatorial; C23 on C16 equatorial; C21 on C20 axial; hydrogen bond N11-H···O1 2.01 Å", "relative_energy_kcal_per_mol": 5.79}
{"conformer": "4", "shape": "O1-C2-N3-C4 -127°; C2-N3-C4-N5 4°; N5-C6-B7-O8 162°; C6-B7-O8-H25 -7°; C6-B7-O9-H26 180°; C14 on C15 equatorial; C23 on C16 equatorial; C21 on C20 axial", "relative_energy_kcal_per_mol": 10.30}